## Calculated isomers (isolated molecules, 298.15 K, ±1 kJ/mol)

### C8H12O4

| isomer | enthalpy above the lowest of these (kJ/mol) |
| --- | --- |
| CC(=O)O/C=C/[C@H](C=O)CCO | 3.6 |
| CC(=O)O/C=C\[C@H](C=O)CCO | 0.0 |

### C9H4ClF3N2O

| isomer | enthalpy above the lowest of these (kJ/mol) |
| --- | --- |
| Fc1cnc(Cl)c2noc(/C=C\C(F)F)c12 | 9.1 |
| Fc1cnc(Cl)c2noc(/C=C/C(F)F)c12 | 0.0 |